Distorted molecules, calculated forces (eV/Å, ±0.009) and positions (Å). Atoms in the order of the SMILES, hydrogens last

**C=CCC(=S)OCCl**

Energy above the relaxed shape: 3.789 eV

atom,Fx (eV/Å),Fy (eV/Å),Fz (eV/Å),x (Å),y (Å),z (Å)
C1,-8.326,0.717,-3.798,-1.451,2.221,-0.292
C2,3.780,-3.679,-2.462,-0.457,1.504,-0.195
C3,-8.191,-5.014,6.214,-0.097,0.492,-1.280
C4,-2.954,1.440,-4.470,0.102,-0.894,-0.320
S5,1.376,1.465,0.551,-1.005,-2.150,-0.359
O6,-1.758,3.634,-2.551,1.287,-0.809,0.230
C7,6.419,-9.328,2.773,1.461,-1.631,1.172
Cl8,-1.263,1.446,2.152,0.851,-1.534,2.736
H9,-0.283,2.510,2.450,-1.863,2.984,0.217
H10,1.544,0.609,0.414,-2.296,1.876,-1.000
H11,2.902,0.381,2.363,0.205,1.739,0.519
H12,2.283,1.311,-0.056,-1.063,0.141,-1.821
H13,6.074,1.310,-3.440,0.783,0.709,-1.561
H14,-1.329,0.612,0.658,2.603,-1.750,1.219
H15,-0.276,2.583,-0.796,1.258,-2.798,0.990

Bond to hydrogen, length, relaxed length, force on H away from its neighbour:
C1–H9 1.005 1.080 3.261
C1–H10 1.155 1.083 -1.565
C2–H11 1.002 1.083 3.692
C3–H12 1.161 1.085 -2.269
C3–H13 0.949 1.093 6.951
C7–H14 1.149 1.082 -1.357
C7–H15 1.198 1.085 -2.348

**CO/C(CC(C)C)=N/CC(F)(F)F**

Energy above the relaxed shape: 0.823 eV

atom,Fx (eV/Å),Fy (eV/Å),Fz (eV/Å),x (Å),y (Å),z (Å)
C1,-0.005,0.002,-0.032,-1.717,-2.497,-1.021
O2,-0.028,0.101,0.016,-0.801,-2.049,-0.021
C3,0.051,-0.063,0.010,-0.807,-0.726,0.229
C4,0.005,0.015,0.042,0.242,-0.398,1.251
C5,0.024,-0.001,-0.009,1.665,-0.513,0.691
C6,-0.010,-0.018,-0.012,2.676,-0.316,1.812
C7,0.007,0.017,-0.001,1.903,0.486,-0.434
N8,-0.074,0.059,-0.234,-1.624,0.025,-0.386
C9,0.082,0.707,0.316,-1.619,1.443,-0.154
C10,-0.103,2.191,-0.481,-1.868,2.161,-1.460
F11,0.734,0.834,0.414,-3.043,1.849,-2.001
F12,-0.601,0.811,0.644,-0.922,1.889,-2.365
F13,-0.030,-4.656,-0.694,-1.856,3.753,-1.219
H14,0.000,0.001,0.002,-2.741,-2.284,-0.723
H15,-0.002,-0.014,0.019,-1.519,-2.001,-1.968
H16,-0.001,-0.008,-0.004,-1.553,-3.566,-1.101
H17,-0.006,0.005,-0.019,0.123,-1.103,2.076
H18,0.001,-0.002,-0.002,0.087,0.603,1.654
H19,-0.003,-0.006,0.000,1.778,-1.523,0.291
H20,0.000,0.003,0.003,2.537,-1.051,2.605
H21,-0.002,0.002,0.000,3.695,-0.411,1.437
H22,0.000,0.014,0.006,2.573,0.678,2.250
H23,0.005,-0.005,0.001,1.188,0.364,-1.248
H24,-0.016,-0.001,0.001,2.905,0.369,-0.846
H25,0.000,-0.006,0.000,1.818,1.510,-0.062
H26,-0.042,0.004,0.000,-0.686,1.848,0.242
H27,0.012,0.018,0.009,-2.433,1.726,0.514

Bond to hydrogen, length, relaxed length, force on H away from its neighbour:
C1–H14 1.088 1.088 0.001
C1–H15 1.087 1.087 -0.023
C1–H16 1.084 1.084 0.008
C4–H17 1.092 1.092 -0.017
C4–H18 1.090 1.090 -0.003
C5–H19 1.092 1.092 0.005
C6–H20 1.090 1.090 0.000
C6–H21 1.090 1.090 -0.002
C6–H22 1.091 1.091 0.015
C7–H23 1.090 1.090 -0.003
C7–H24 1.090 1.090 -0.015
C7–H25 1.093 1.093 -0.006
C9–H26 1.091 1.091 -0.034
C9–H27 1.090 1.090 0.001

**C=CCCC(=O)/C=C\CF**

Energy above the relaxed shape: 0.849 eV

atom,Fx (eV/Å),Fy (eV/Å),Fz (eV/Å),x (Å),y (Å),z (Å)
C1,-2.009,0.231,-0.164,-1.130,3.271,-1.325
C2,-2.487,1.668,-0.871,-0.579,2.049,-1.252
C3,-3.335,2.556,3.915,-1.277,0.772,-1.505
C4,1.436,-1.218,-1.718,-1.387,-0.013,-0.183
C5,2.889,1.211,0.323,-0.090,-0.692,0.122
O6,-1.872,-0.400,0.509,0.944,-0.551,-0.567
C7,-0.159,-0.465,-0.448,0.025,-1.376,1.422
C8,0.064,-0.304,1.949,1.149,-1.965,1.838
C9,-0.057,-0.220,-0.830,2.469,-1.931,1.172
F10,0.823,-0.138,0.643,3.317,-2.696,1.926
H11,1.644,-0.724,0.055,-2.248,3.465,-1.489
H12,0.417,-0.273,0.207,-0.603,4.209,-1.216
H13,3.193,-0.243,0.581,0.410,2.001,-1.058
H14,0.216,-0.203,-0.324,-2.311,1.043,-1.760
H15,1.619,-2.290,-2.550,-0.843,0.294,-2.268
H16,-1.125,-0.639,-0.269,-2.021,-0.863,-0.285
H17,-0.194,0.831,0.361,-1.727,0.496,0.690
H18,-0.446,-0.137,0.379,-0.863,-1.439,2.011
H19,-0.229,0.999,-1.616,1.185,-2.531,2.838
H20,-0.297,-0.255,0.419,2.904,-0.942,0.968
H21,-0.091,0.012,-0.548,2.403,-2.436,0.221

Bond to hydrogen, length, relaxed length, force on H away from its neighbour:
C1–H11 1.146 1.082 -1.734
C1–H12 1.081 1.080 -0.013
C2–H13 1.009 1.084 3.253
C3–H14 1.099 1.090 -0.178
C3–H15 1.000 1.091 3.745
C4–H16 1.065 1.094 1.205
C4–H17 1.066 1.095 0.754
C7–H18 1.067 1.081 0.588
C8–H19 1.150 1.082 -1.905
C9–H20 1.100 1.089 -0.425
C9–H21 1.079 1.088 0.483

**Cl/C=C\Cc1ccco1**

Energy above the relaxed shape: 8.340 eV

atom,Fx (eV/Å),Fy (eV/Å),Fz (eV/Å),x (Å),y (Å),z (Å)
Cl1,-1.475,-10.118,1.724,-1.080,-2.534,-2.391
C2,2.623,12.497,-2.671,-0.970,-1.068,-2.564
C3,-4.495,-7.589,4.916,-0.867,-0.011,-1.720
C4,6.180,-2.860,-4.138,-1.343,-0.274,-0.044
C5,-4.527,-7.876,-1.400,-0.133,0.261,0.715
C6,4.989,5.873,4.097,0.590,-0.638,1.337
C7,-13.256,5.669,-10.997,1.748,0.302,2.217
C8,-0.608,-9.221,1.748,1.345,1.716,1.431
O9,3.779,7.769,2.053,0.211,1.420,0.561
H10,-0.166,-0.508,0.375,-0.688,-0.719,-3.582
H11,1.809,5.490,-1.611,-0.537,0.891,-1.769
H12,-3.911,2.046,0.884,-2.258,-0.003,0.211
H13,0.069,1.696,-0.139,-1.327,-1.418,0.085
H14,-0.282,-5.291,0.623,0.954,-1.479,1.675
H15,8.632,-0.737,4.526,2.572,0.306,2.614
H16,0.638,3.160,0.009,1.633,2.668,1.573

Bond to hydrogen, length, relaxed length, force on H away from its neighbour:
C2–H10 1.112 1.078 -0.545
C3–H11 0.962 1.083 5.852
C4–H12 0.988 1.093 4.412
C4–H13 1.151 1.087 -1.700
C6–H14 0.977 1.076 4.666
C7–H15 0.915 1.075 9.738
C8–H16 1.005 1.073 3.178

**CS(=O)(=O)/C=C/c1cccc(S(C)(=O)=O)c1**

Energy above the relaxed shape: 2.919 eV

atom,Fx (eV/Å),Fy (eV/Å),Fz (eV/Å),x (Å),y (Å),z (Å)
C1,0.006,-0.032,0.001,-3.578,-0.141,-3.201
S2,-0.055,-0.030,-0.050,-3.660,-0.445,-1.464
O3,0.003,0.015,0.019,-4.408,0.619,-0.862
O4,0.017,0.016,0.003,-4.059,-1.809,-1.278
C5,-0.032,0.020,0.012,-1.990,-0.312,-0.948
C6,-0.035,-0.181,-0.145,-1.637,0.659,-0.101
C7,-1.226,-0.483,-0.786,-0.309,0.852,0.485
C8,-6.021,-2.412,-3.771,-0.114,1.911,1.377
C9,1.703,11.890,9.726,1.089,1.899,1.751
C10,5.005,-5.118,-2.372,2.202,1.322,1.655
C11,0.992,-1.243,-0.625,2.005,0.263,0.773
S12,-0.093,-0.203,-0.136,3.358,-0.810,0.392
C13,-0.004,-0.002,0.016,3.239,-2.067,1.627
O14,0.051,-0.043,-0.056,3.093,-1.419,-0.878
O15,0.009,0.082,0.032,4.573,-0.086,0.621
C16,-0.049,-0.114,-0.099,0.775,0.021,0.185
H17,-0.007,0.016,0.001,-2.934,-0.887,-3.660
H18,0.010,-0.001,0.009,-4.597,-0.246,-3.570
H19,0.002,0.015,0.000,-3.210,0.865,-3.371
H20,0.009,-0.004,0.001,-1.335,-1.092,-1.312
H21,-0.004,0.008,-0.002,-2.408,1.361,0.196
H22,0.485,0.153,0.275,-0.950,2.556,1.614
H23,-0.433,-2.757,-2.247,1.257,2.979,2.632
H24,-0.354,0.379,0.165,3.184,1.497,2.073
H25,0.003,0.002,-0.006,4.075,-2.741,1.449
H26,-0.001,0.006,0.002,2.295,-2.591,1.512
H27,0.005,-0.005,0.009,3.323,-1.609,2.609
H28,0.012,0.028,0.025,0.683,-0.799,-0.514

Bond to hydrogen, length, relaxed length, force on H away from its neighbour:
C1–H17 1.087 1.087 -0.016
C1–H18 1.089 1.089 -0.012
C1–H19 1.085 1.085 0.015
C5–H20 1.082 1.082 0.008
C6–H21 1.084 1.084 0.007
C8–H22 1.082 1.082 -0.223
C9–H23 1.404 1.080 -3.583
C10–H24 1.082 1.082 -0.196
C13–H25 1.089 1.089 0.002
C13–H26 1.086 1.086 -0.002
C13–H27 1.087 1.087 0.006
C16–H28 1.081 1.081 -0.038

**C=C/C=C\c1cccc(Oc2ccccc2)c1**

Energy above the relaxed shape: 6.460 eV

atom,Fx (eV/Å),Fy (eV/Å),Fz (eV/Å),x (Å),y (Å),z (Å)
C1,-3.855,11.003,7.628,1.023,2.482,2.383
C2,1.419,-12.721,-4.936,1.201,1.496,1.728
C3,2.794,3.569,-2.180,2.572,0.949,1.574
C4,-0.463,-2.864,-0.757,3.065,0.095,0.652
C5,-3.069,-3.445,-0.541,2.207,-0.903,-0.081
C6,1.082,4.211,-0.269,2.532,-2.351,-0.052
C7,1.238,0.428,1.299,1.799,-3.347,-0.696
C8,-4.539,3.678,-2.183,0.612,-3.010,-1.147
C9,1.673,-3.331,0.385,0.121,-1.605,-1.175
O10,-5.046,0.023,-1.285,-0.931,-1.238,-1.843
C11,0.393,-1.769,2.905,-1.778,-0.259,-1.271
C12,8.442,-9.545,-6.072,-2.204,-0.200,0.202
C13,-3.538,4.056,7.877,-2.838,0.804,0.554
C14,-3.764,4.125,-4.603,-3.315,1.777,-0.197
C15,-0.834,4.173,-0.348,-3.155,1.590,-1.596
C16,-0.458,-0.236,-4.966,-2.263,0.667,-2.097
C17,8.918,2.260,4.898,0.786,-0.606,-0.702
H18,1.926,-0.732,-1.584,0.009,2.815,2.892
H19,-0.319,-0.548,-0.166,1.836,3.175,2.662
H20,0.813,2.030,0.213,0.437,0.637,1.542
H21,-1.603,-1.402,0.724,3.420,1.734,1.768
H22,-1.350,0.952,0.547,4.159,-0.179,0.513
H23,0.378,-0.528,0.275,3.514,-2.529,0.335
H24,0.449,-0.832,0.083,2.138,-4.344,-0.770
H25,0.099,-1.369,-0.129,-0.122,-3.539,-1.712
H26,-1.883,2.160,-0.477,-1.616,-1.064,0.765
H27,0.031,-0.010,-0.310,-3.044,0.887,1.633
H28,2.140,-2.226,-0.412,-4.072,2.647,0.131
H29,0.599,-1.931,1.661,-3.546,2.423,-2.337
H30,-0.302,0.424,3.645,-2.086,0.558,-3.328
H31,-1.370,0.397,-0.919,0.695,0.448,-0.562

Bond to hydrogen, length, relaxed length, force on H away from its neighbour:
C1–H18 1.182 1.079 -2.540
C1–H19 1.104 1.083 -0.621
C2–H20 1.165 1.082 -2.065
C3–H21 1.172 1.084 -1.980
C4–H22 1.136 1.084 -1.596
C6–H23 1.070 1.082 0.534
C7–H24 1.056 1.081 0.924
C8–H25 1.067 1.080 0.679
C12–H26 1.187 1.081 -2.731
C13–H27 1.102 1.080 -0.310
C14–H28 1.199 1.080 -3.079
C15–H29 1.181 1.080 -2.601
C16–H30 1.248 1.080 -3.674
C17–H31 1.067 1.079 0.388